Distorted molecules, calculated positions (Å) and forces (kcal/mol/Å, ±0.2). Atoms in the order of the SMILES, hydrogens last

O=C(Cc1ccncc1)OCB(O)O

Energy above the relaxed shape: 43.5 kcal/mol

24
positions, forces
O 1.740 -1.723 -0.595 -48.6 59.4 103.2
C 1.255 -1.096 0.445 111.4 -11.4 -134.8
C 0.160 -1.563 1.215 -33.0 -87.1 95.1
C -1.105 -0.863 0.829 48.5 -80.6 -33.8
C -1.448 0.298 1.306 30.2 46.9 76.4
C -2.568 0.865 0.893 -74.0 94.4 -16.4
N -3.288 0.474 -0.110 -35.8 -50.6 -33.6
C -2.962 -0.762 -0.613 -52.6 61.9 -24.4
C -1.871 -1.374 -0.187 32.7 -98.7 -23.9
O 1.710 0.135 0.806 12.6 -18.7 -19.6
C 2.753 0.733 -0.131 -68.9 11.4 4.6
B 1.955 1.419 -1.376 34.0 -24.2 48.3
O 2.741 1.925 -2.322 -22.3 38.9 -65.7
O 0.639 1.524 -1.375 -20.9 20.0 -36.9
H 0.099 -2.769 1.159 -1.2 67.3 -9.0
H 0.345 -1.422 2.356 -3.5 4.3 -44.3
H -0.923 0.782 2.087 15.2 4.9 15.4
H -2.974 1.824 1.282 19.8 -14.5 4.4
H -3.594 -1.160 -1.419 7.8 6.7 10.4
H -1.632 -2.372 -0.665 -0.6 28.9 18.1
H 3.444 0.011 -0.412 22.5 -34.5 -12.4
H 3.259 1.445 0.475 4.6 15.8 13.4
H 2.194 2.402 -3.041 32.0 -27.5 39.9
H 0.145 1.246 -0.632 -10.1 -12.9 26.0

O=CN(CS)CBr

Energy above the relaxed shape: 5.5 kcal/mol

13
positions, forces
O 1.934 -0.837 -1.062 1.4 -1.0 -0.5
C 1.495 0.086 -0.415 -4.7 -0.4 -0.1
N 0.242 0.103 0.134 7.8 -8.3 -11.6
C -0.611 -1.049 -0.028 1.4 1.1 0.2
S -1.702 -0.951 -1.475 -1.0 0.0 0.2
C -0.250 1.244 0.797 -2.5 15.5 -47.7
Br -0.330 1.028 2.600 -3.4 -9.5 78.5
H 2.060 1.006 -0.213 0.0 0.4 0.2
H -1.257 -1.135 0.843 -0.2 -0.4 -0.2
H 0.017 -1.930 -0.105 -0.2 0.0 -0.2
H -0.722 -1.113 -2.371 0.4 0.1 -0.2
H -1.270 1.471 0.502 1.7 2.1 -9.7
H 0.401 2.096 0.637 -1.0 0.5 -8.7